Computed conformers (gas phase, atoms numbered as in the SMILES, hydrogens last, ±0.1 kcal/mol)

**NCc1cnccc1CO**

conformer  shape                                                                                                         relative energy (kcal/mol)
1          H11-N1-C2-C3 180°; N1-C2-C3-C4 111°; C7-C8-C9-O10 -104°; C8-C9-O10-H20 -59°; hydrogen bond O10-H···N1 1.93 Å  0.00
2          H11-N1-C2-C3 -173°; N1-C2-C3-C4 126°; C7-C8-C9-O10 155°; C8-C9-O10-H20 70°; hydrogen bond O10-H···N1 1.91 Å   1.90
3          H11-N1-C2-C3 -60°; N1-C2-C3-C4 102°; C7-C8-C9-O10 -104°; C8-C9-O10-H20 59°; hydrogen bond N1-H···O10 2.24 Å   3.95
4          H11-N1-C2-C3 -63°; N1-C2-C3-C4 117°; C7-C8-C9-O10 16°; C8-C9-O10-H20 -171°                                    4.12
5          H11-N1-C2-C3 -57°; N1-C2-C3-C4 -92°; C7-C8-C9-O10 115°; C8-C9-O10-H20 176°; hydrogen bond N1-H···O10 2.25 Å   4.32

**NCc1cnccc1O**

conformer  shape                                                                                   relative energy (kcal/mol)
1          H10-N1-C2-C3 68°; N1-C2-C3-C4 -138°; C7-C8-O9-H17 164°; hydrogen bond O9-H···N1 1.85 Å  0.00
2          H10-N1-C2-C3 60°; N1-C2-C3-C4 110°; C7-C8-O9-H17 2°                                     5.65
3          H10-N1-C2-C3 173°; N1-C2-C3-C4 -9°; C7-C8-O9-H17 0°                                     6.89
4          H10-N1-C2-C3 -62°; N1-C2-C3-C4 100°; C7-C8-O9-H17 171°                                  7.05
5          H10-N1-C2-C3 170°; N1-C2-C3-C4 96°; C7-C8-O9-H17 175°                                   7.96

**Nc1ccncc1N**

conformer  shape                                relative energy (kcal/mol)
1          H9-N1-C2-C3 18°; C6-C7-N8-H14 6°     0.00
2          H9-N1-C2-C3 13°; C6-C7-N8-H14 -170°  3.34